# Conformers, computed (gas phase, atoms numbered as in the SMILES, hydrogens last, ±0.1 kcal/mol)

## C[S@@](=O)[C@H](C#N)CCC(=O)O

conformer: shape | relative energy (kcal/mol)
- 1: C1-S2-C4-C5 -44°; S2-C4-C7-C8 -57°; C4-C7-C8-C9 -62°; C7-C8-C9-O10 2°; C8-C9-O11-H20 180° | 0.00
- 2: C1-S2-C4-C5 58°; S2-C4-C7-C8 -172°; C4-C7-C8-C9 66°; C7-C8-C9-O10 -5°; C8-C9-O11-H20 179° | 0.41
- 3: C1-S2-C4-C5 67°; S2-C4-C7-C8 -63°; C4-C7-C8-C9 -63°; C7-C8-C9-O10 2°; C8-C9-O11-H20 -179° | 0.98
- 4: C1-S2-C4-C5 -48°; S2-C4-C7-C8 77°; C4-C7-C8-C9 179°; C7-C8-C9-O10 2°; C8-C9-O11-H20 -180° | 1.17

## N#Cc1ccc(CC(=O)NCc2cccs2)cc1

- 1: C5-C6-C7-C8 119°; C6-C7-C8-O9 105°; C7-C8-N10-C11 153°; C8-N10-C11-C12 -72°; N10-C11-C12-C13 99° | 0.00
- 2: C5-C6-C7-C8 119°; C6-C7-C8-O9 111°; C7-C8-N10-C11 155°; C8-N10-C11-C12 -72°; N10-C11-C12-C13 94° | 0.00
- 3: C5-C6-C7-C8 -75°; C6-C7-C8-O9 166°; C7-C8-N10-C11 172°; C8-N10-C11-C12 -80°; N10-C11-C12-C13 86° | 0.73
- 4: C5-C6-C7-C8 -121°; C6-C7-C8-O9 -81°; C7-C8-N10-C11 -175°; C8-N10-C11-C12 -161°; N10-C11-C12-C13 -117° | 1.63
- 5: C5-C6-C7-C8 122°; C6-C7-C8-O9 83°; C7-C8-N10-C11 174°; C8-N10-C11-C12 165°; N10-C11-C12-C13 119° | 1.66

## CC(=O)N[C@@](O)(C#N)CC(=O)O

- 1: C1-C2-N4-C5 173°; C2-N4-C5-O6 -52°; N4-C5-O6-H17 57°; N4-C5-C9-C10 58°; C5-C9-C10-O11 -60°; hydrogen bond N4-H···O11 2.06 Å; hydrogen bond O6-H···O3 2.02 Å | 0.00
- 2: C1-C2-N4-C5 -171°; C2-N4-C5-O6 -52°; N4-C5-O6-H17 51°; N4-C5-C9-C10 -68°; C5-C9-C10-O11 -130°; hydrogen bond O6-H···O3 1.88 Å | 2.14
- 3: C1-C2-N4-C5 174°; C2-N4-C5-O6 -52°; N4-C5-O6-H17 58°; N4-C5-C9-C10 69°; C5-C9-C10-O11 117°; hydrogen bond O6-H···O3 2.02 Å | 2.53
- 4: C1-C2-N4-C5 173°; C2-N4-C5-O6 160°; N4-C5-O6-H17 -89°; N4-C5-C9-C10 57°; C5-C9-C10-O11 68°; hydrogen bond O6-H···O11 1.99 Å; hydrogen bond O12-H···O3 1.92 Å | 3.65
- 5: C1-C2-N4-C5 -172°; C2-N4-C5-O6 -54°; N4-C5-O6-H17 53°; N4-C5-C9-C10 -57°; C5-C9-C10-O11 57°; hydrogen bond N4-H···O11 2.02 Å; hydrogen bond O6-H···O3 1.91 Å | 4.12

## C=C[C@@H]1SCCC[C@@H]1S(=O)(=O)NC

- 1: C1-C2-C3-S4 -116°; C7-C8-S9-O10 -169°; C8-S9-N12-C13 125°; C2 on C3 axial; S9 on C8 equatorial | 0.00
- 2: C1-C2-C3-S4 -14°; C7-C8-S9-O10 -175°; C8-S9-N12-C13 64°; C2 on C3 axial; S9 on C8 equatorial | 0.10
- 3: C1-C2-C3-S4 -16°; C7-C8-S9-O10 -64°; C8-S9-N12-C13 -91°; C2 on C3 axial; S9 on C8 equatorial | 0.38
- 4: C1-C2-C3-S4 -111°; C7-C8-S9-O10 61°; C8-S9-N12-C13 -125°; C2 on C3 axial; S9 on C8 equatorial | 0.47
- 5: C1-C2-C3-S4 -116°; C7-C8-S9-O10 -175°; C8-S9-N12-C13 64°; C2 on C3 axial; S9 on C8 equatorial | 0.83

## CN(C)CC(=O)/C=C\CC(N)=O

- 1: C1-N2-C4-C5 -69°; N2-C4-C5-O6 144°; C4-C5-C7-C8 159°; C7-C8-C9-C10 100°; C8-C9-C10-N11 -87°; hydrogen bond N11-H···O6 2.03 Å | 0.00
- 2: C1-N2-C4-C5 -68°; N2-C4-C5-O6 139°; C4-C5-C7-C8 -157°; C7-C8-C9-C10 -98°; C8-C9-C10-N11 89°; hydrogen bond N11-H···O6 2.03 Å | 0.25
- 3: C1-N2-C4-C5 -171°; N2-C4-C5-O6 -137°; C4-C5-C7-C8 160°; C7-C8-C9-C10 96°; C8-C9-C10-N11 -89°; hydrogen bond N11-H···O6 2.02 Å | 0.27

## C/C=C/CC#N

- 1: C2-C3-C4-C5 1° | 0.00
- 2: C2-C3-C4-C5 121° | 0.65

13
C/C=C/CC#N conformer 1, 0.00 kcal/mol
C 0.260 1.403 1.608
C 0.228 0.253 0.655
C -0.374 0.287 -0.531
C -0.424 -0.850 -1.517
C 0.260 -2.054 -1.047
N 0.805 -2.998 -0.663
H -0.275 2.263 1.211
H 1.287 1.703 1.816
H -0.190 1.127 2.562
H 0.735 -0.656 0.961
H -0.883 1.188 -0.853
H -1.459 -1.115 -1.738
H 0.029 -0.552 -2.464

13
C/C=C/CC#N conformer 2, 0.65 kcal/mol
C -0.729 0.434 2.055
C -0.684 0.297 0.568
C 0.243 -0.390 -0.095
C 0.258 -0.521 -1.592
C 1.501 -0.003 -2.173
N 2.491 0.400 -2.613
H 0.102 -0.089 2.523
H -1.660 0.030 2.454
H -0.684 1.483 2.347
H -1.464 0.797 0.004
H 1.040 -0.891 0.444
H 0.167 -1.566 -1.892
H -0.580 0.020 -2.030